Vibrations, calculated (gas phase, harmonic)

CSN1CCN(OC(C)=O)CC1, C7H14N2O2S:

Vibrational wavenumbers, cm⁻¹: 29, 36, 50, 77, 89, 122, 172, 222, 247, 260, 291, 308, 380, 384, 420, 462, 500, 565, 605, 672, 717, 734, 835, 866, 908, 952, 961, 976, 985, 997, 1030, 1060, 1069, 1088, 1094, 1154, 1159, 1217, 1236, 1254, 1302, 1310, 1326, 1349, 1357, 1382, 1398, 1404, 1414, 1464, 1484, 1487, 1488, 1491, 1496, 1504, 1515, 1823, 2987, 2991, 3000, 3002, 3043, 3066, 3108, 3109, 3111, 3120, 3137, 3145, 3146, 3179
Zero-point energy: 5.909 eV
Entropy at 298.15 K (vibrations below 60 cm^-1 counted as 60): 484.5 J/(mol K)
Rotational constants (GHz): 2.692, 0.335, 0.323

CSN1CCN(S)CC1, C5H12N2S2:

Vibrational wavenumbers, cm⁻¹: 68, 91, 163, 168, 221, 246, 271, 304, 342, 364, 392, 429, 493, 528, 698, 715, 724, 866, 926, 949, 963, 965, 990, 1007, 1075, 1087, 1091, 1152, 1169, 1221, 1228, 1295, 1314, 1330, 1342, 1355, 1385, 1397, 1416, 1469, 1487, 1488, 1491, 1498, 1504, 2544, 2962, 2964, 2979, 2979, 3042, 3106, 3108, 3109, 3111, 3134, 3136
Zero-point energy: 4.764 eV
Entropy at 298.15 K (vibrations below 60 cm^-1 counted as 60): 412.5 J/(mol K)
Rotational constants (GHz): 3.509, 0.549, 0.524